Heats of reaction (calculated, isolated molecules, 298.15 K, ±3 kJ/mol)

reaction: heat of reaction (kJ/mol) | ΔG (kJ/mol)
NCC1CCC(=O)C(Br)C1 + Cl ⇌ NCC1CCC(=O)C(Cl)C1 + Br: 10.4 | 10.2
NCC1CCC(=O)C(Br)C1 + NO ⇌ NCC1CCC(=NO)C(Br)C1 + O: -49.9 | -42.3